A relaxed molecule: computed positions (Å); atoms in the order of the SMILES, hydrogens last

## C[Si](C)(C)CN(C=O)C[N+](=O)[O-]

26
C[Si](C)(C)CN(C=O)C[N+](=O)[O-]
C -0.902 -1.923 0.627
Si 0.550 -0.757 0.787
C 0.245 0.516 2.106
C 2.092 -1.750 1.141
C 0.923 0.097 -0.875
N 0.065 1.208 -1.298
C 0.346 2.474 -0.868
O 1.291 2.759 -0.170
C -1.093 0.963 -2.051
N -2.296 0.560 -1.192
O -3.099 -0.199 -1.708
O -2.383 1.053 -0.083
H -0.938 -2.574 1.503
H -1.858 -1.405 0.571
H -0.810 -2.567 -0.250
H 1.092 1.196 2.195
H 0.084 0.032 3.071
H -0.640 1.108 1.876
H 1.981 -2.315 2.068
H 2.300 -2.465 0.343
H 2.962 -1.103 1.247
H 0.933 -0.639 -1.683
H 1.934 0.505 -0.801
H -0.374 3.216 -1.241
H -0.974 0.145 -2.754
H -1.432 1.862 -2.562

Double bonds: C7=O8, N10=O11